Reaction energies, computed (gas phase, 298.15 K, from a machine-learned potential, ±0.7 kcal/mol):

| reaction | reaction enthalpy (kcal/mol) | Gibbs energy of reaction (kcal/mol) | log10 K |
| --- | --- | --- | --- |
| O=C(O)CNC(=O)CCc1ccccc1 + methylamine (CN) -> CNC(=O)CNC(=O)CCc1ccccc1 + water (O) | -9.6 | -8.9 | 6.5 |
| CC(C)(C)C1C=CCCC1F + chlorine (ClCl) -> CC(C)(CCl)C1C=CCCC1F + hydrogen chloride (Cl) | -29.4 | -28.4 | 20.8 |
| CSCC(Cl)[N+](=O)[O-] + 3 hydrogen ([H][H]) -> CSCC(N)Cl + 2 water (O) | -114.3 | -110.8 | 81.2 |